Geometry (calculated, gas phase, Å, at the energy minimum):

C[C@H]1Nc2ncc(S)nc2[C@H]2CC[C@@H]12, C10H13N3S

Rotational constants (GHz): 1.402, 0.392, 0.326

27
C10H13N3S
C 1.4273 3.0484 0.0807
C -1.3937 -0.5380 1.1263
C 0.3576 -2.1422 -0.0196
C 0.2803 0.7896 -0.7793
C 0.7147 -1.6314 -1.4328
H 1.9715 2.9428 -3.4728
H -0.9589 -0.2895 -2.1162
H -2.2800 0.0468 0.8410
H 1.0274 -1.7378 0.7383
C 1.4462 2.6882 -1.2647
H -0.4534 0.8378 2.4077
H 0.3972 -2.3271 -2.2074
C 0.2601 1.1643 0.5783
C -1.7492 -1.4515 2.2833
N 0.8314 2.2944 0.9983
S 2.2386 3.7435 -2.4367
H 0.2627 -3.2166 0.1184
H -0.8908 -2.0642 2.5561
H -1.7772 -1.9228 -0.4596
N 0.8737 1.5629 -1.6864
C -0.3280 -0.4933 -1.2527
H 1.7397 -1.3230 -1.6248
N -0.3166 0.3540 1.5329
C -0.9477 -1.3162 -0.0954
H 1.8945 3.9633 0.4215
H -2.5747 -2.1062 2.0074
H -2.0529 -0.8760 3.1582

C[C@H]1Nc2ncc(S)nc2[C@@H]2CC[C@H]12, C10H13N3S

Rotational constants (GHz): 1.222, 0.421, 0.358

27
C10H13N3S
H -0.2610 0.7200 -1.9997
H 1.2490 -2.6612 -1.9574
C -0.6524 0.3315 -1.0607
H -2.4832 1.3281 -0.1921
C -2.2337 -0.9277 -0.2771
H 1.0339 -1.8119 1.7231
H 2.2189 -2.6800 -0.4804
S 1.3477 4.4173 1.2293
H -2.7018 0.5912 -1.7924
H -1.0068 -1.6342 -1.9424
N 0.4333 -1.3209 1.0787
H 1.8617 -1.1479 -1.2812
H -0.2112 -2.9736 0.0367
C 1.5672 1.8440 2.1301
N 1.3844 0.5279 2.1000
H 2.1367 2.2439 2.9589
C -0.8720 -1.2006 -0.9515
C 1.0603 2.6781 1.1370
H 0.6725 4.6789 0.1061
C 0.1613 0.8732 0.0727
H -3.0704 -1.5560 -0.5730
C -2.1806 0.5094 -0.8405
N 0.3632 2.1879 0.1139
C 0.1853 -1.9830 -0.1971
C 0.6777 0.0356 1.0807
H -2.1360 -0.9415 0.8075
C 1.4561 -2.1286 -1.0292

CP(C)C[C@H](N)C#N, C5H11N2P

Rotational constants (GHz): 2.545, 1.200, 0.928

19
C5H11N2P
C -1.2265 -1.6008 0.4461
H -2.2295 0.9800 1.3499
H -3.2555 0.5842 -0.0410
C 0.4724 0.6752 0.4412
H 0.3630 1.7602 0.4124
N 1.9228 0.9495 -1.5064
N 2.2829 -2.2406 -0.1891
H -2.2100 2.0023 -0.1036
H 2.6128 0.8122 0.4390
H 0.4466 0.3535 1.4846
P -0.9617 -0.0457 -0.4900
H -2.1667 -2.0472 0.1232
H 1.1955 0.5649 -2.0980
C 1.8357 0.3612 -0.1794
H -0.4258 -2.3066 0.2347
H -1.2722 -1.4195 1.5214
H 2.8131 0.7388 -1.9362
C -2.2859 0.9786 0.2601
C 2.0892 -1.0998 -0.1690

COc1c(Cl)c(NC(=O)Nc2ncno2)nc2c(CO)cccc12, C14H12ClN5O4

Rotational constants (GHz): 0.350, 0.157, 0.111

36
C14H12ClN5O4
C 1.4926 -2.9546 -0.5550
C -3.1937 1.4156 -4.2955
C 1.3622 -1.0994 1.5111
N -1.3858 1.9753 1.0705
H -1.4707 2.6247 1.8357
H -1.3660 -1.7452 -1.4978
H 3.7517 0.4259 4.4816
H -0.7814 -0.3199 -3.0468
C 3.2110 0.5966 3.5571
C 0.3282 0.8962 2.3921
C 2.3382 -3.0831 0.5674
O 0.0073 -0.6344 -2.5801
H 2.9553 1.6518 3.4675
N -2.3826 0.8634 -3.3416
H 3.8195 0.2893 2.7061
C -2.1601 2.3519 -0.0312
C 0.5846 -1.9279 -0.6612
H 1.5569 -3.6824 -1.3531
C -0.4825 0.9381 1.2185
H -0.2298 -2.6923 -2.4677
O -3.4464 2.6523 -2.5854
O 2.0271 -0.2053 3.6350
H 2.9092 -2.2610 2.4627
C 2.2779 -2.1719 1.5910
H -1.3389 0.7483 -1.0079
N -3.8561 2.4713 -3.9307
C -0.3299 -1.7981 -1.8463
N -0.3894 0.0312 0.2821
Cl 0.1535 2.0990 3.6110
H 3.0358 -3.9068 0.6165
H -3.2936 1.0187 -5.2908
O -2.8804 3.3156 0.0272
C -2.5915 1.6732 -2.3358
C 0.5147 -0.9775 0.3911
N -1.9930 1.5347 -1.1274
C 1.2461 -0.1133 2.5302

CSCNC(=O)[C@H](N)OC(C)=O, C6H12N2O3S

Rotational constants (GHz): 1.378, 0.438, 0.368

24
C6H12N2O3S
H 0.3224 -1.3536 3.7839
C -1.8693 1.4793 -0.4520
O 1.4504 0.8122 1.8878
H -2.5833 0.6913 -0.6759
C 1.2895 -0.9084 3.5602
H -0.4979 1.0409 -2.9908
H 2.0382 -1.6944 3.6292
H -1.3861 2.1356 -4.0627
N 1.4029 -1.9887 -0.9769
H 0.6278 -2.6302 -1.0729
C 1.2685 -0.3507 2.1698
S -1.8239 2.6711 -1.8095
H -2.2372 0.7943 -3.2654
C -0.3466 -0.4266 -0.5233
O -1.1461 -1.1776 -1.0540
H 2.2415 -2.4587 -0.6764
O 1.0170 -1.3079 1.2655
C 1.0614 -0.9059 -0.1530
H -2.2037 2.0361 0.4206
N -0.5999 0.8543 -0.1850
H 1.7915 -0.1033 -0.2185
C -1.4510 1.5370 -3.1577
H 1.5093 -0.1147 4.2647
H 0.1247 1.3683 0.2925

C(=N\[C@H]1Cc2cccnc21)/c1cnccn1, C12H10N4

Rotational constants (GHz): 1.463, 0.250, 0.225

26
C12H10N4
C -0.8571 -0.6388 0.0375
C 2.9334 2.4726 0.5896
N 0.0842 2.3757 1.0590
C -3.1820 -3.2036 -2.2169
H 0.1129 4.3832 0.5879
C -1.4911 -2.9441 -0.7401
H -0.7185 -3.3689 -0.1154
C 2.3863 -0.1678 1.2471
H 2.6226 -0.7933 0.3884
N -2.2375 -3.7739 -1.4623
H 3.0158 -0.4433 2.0905
C 0.8384 -0.1341 1.5501
H -3.8019 -3.8629 -2.8093
H 2.5175 4.5501 0.1834
H -1.1067 0.4198 -0.0547
H 0.6260 -0.2991 2.6073
C 0.9019 1.3402 1.1639
C -3.3715 -1.8289 -2.2486
N 0.0689 -1.0866 0.7874
C 0.7295 3.5009 0.6965
C 2.2715 1.3141 0.9447
N -2.6236 -0.9943 -1.5263
H 3.9977 2.5367 0.4117
H -4.1406 -1.3881 -2.8684
C -1.6801 -1.5581 -0.7679
C 2.1041 3.5923 0.4648